Computed conformers of CO[C@H]1CC[C@@H](C(C)=O)[C@@H]1NCc1cc[nH]c1 (gas phase, atoms numbered as in the SMILES, hydrogens last, ±0.1 kcal/mol):

conformer	shape	relative energy (kcal/mol)
1	C1-O2-C3-C4 73°; C5-C6-C7-C8 -87°; C6-C10-N11-C12 79°; C10-N11-C12-C13 -83°; N11-C12-C13-C14 -49°	0.00
2	C1-O2-C3-C4 178°; C5-C6-C7-C8 -70°; C6-C10-N11-C12 85°; C10-N11-C12-C13 -60°; N11-C12-C13-C14 -75°	1.89
3	C1-O2-C3-C4 173°; C5-C6-C7-C8 -87°; C6-C10-N11-C12 83°; C10-N11-C12-C13 -61°; N11-C12-C13-C14 -71°	2.12
4	C1-O2-C3-C4 68°; C5-C6-C7-C8 -169°; C6-C10-N11-C12 176°; C10-N11-C12-C13 -179°; N11-C12-C13-C14 55°	2.60
5	C1-O2-C3-C4 165°; C5-C6-C7-C8 166°; C6-C10-N11-C12 72°; C10-N11-C12-C13 64°; N11-C12-C13-C14 45°	3.27